**Electron affinities of radicals, computed (gas phase, 298.15 K, ±0.5 kcal/mol)**

radical	anion	electron affinity (kcal/mol)
[CH2]C(=O)NC1CCC(C)C1	[CH2-]C(=O)NC1CCC(C)C1	35.6
N[CH]S(=O)(=O)NCS	N[CH-]S(=O)(=O)NCS	39.4
C#CC(C[CH]C#N)=NO	C#CC(C[CH-]C#N)=NO	40.0
CC(C)(C)c1ccc2ccc([NH])cc2n1	CC(C)(C)c1ccc2ccc([NH-])cc2n1	48.2
C#CC(CCC#N)=N[O]	C#CC(CCC#N)=N[O-]	58.7
CCC([O])(c1ccccc1)c1ccccc1C(=O)OC	CCC([O-])(c1ccccc1)c1ccccc1C(=O)OC	59.9
[CH2]S(=O)(=O)c1ccc(C=C)nn1	C=Cc1ccc(S([CH2-])(=O)=O)nn1	60.3
CSC=C[C](C=O)c1ccc(C#N)cc1	CSC=C[C-](C=O)c1ccc(C#N)cc1	60.6
CC(=O)[N]C1CCC(C)C1	CC(=O)[N-]C1CCC(C)C1	61.5
O=C([C]1CC1)C(F)(F)F	O=C([C-]1CC1)C(F)(F)F	62.4
COC(=O)C([O])C=CCCl	COC(=O)C([O-])C=CCCl	64.6
Cc1cc(Cc2ccccc2)cc(C([NH])=O)c1	Cc1cc(Cc2ccccc2)cc(C([NH-])=O)c1	70.8
NCS(=O)(=O)NC[S]	NCS(=O)(=O)NC[S-]	72.6
NCS(=O)(=O)[N]CS	NCS(=O)(=O)[N-]CS	76.0
[C]#CC(CCC#N)=NO	[C-]#CC(CCC#N)=NO	90.2